**Calculated geometry (gas phase, Å, at the energy minimum)**

22
C6H13NO2
C 0.4309 -0.0275 1.0568
C 0.0335 0.5862 -0.2936
H -1.7950 -0.0483 0.0040
H 2.1192 -1.2299 -2.4212
H 1.4009 0.3811 1.3392
H -0.5746 1.2396 2.5701
H 1.4487 -1.7625 -0.8890
H 0.5310 -1.1039 0.9258
H 2.0227 0.7140 -1.0238
H -0.6368 -1.3809 -2.0373
O 0.1562 -1.6624 -2.5056
C -1.4928 -0.6345 2.5332
C 1.2486 -1.1466 -1.7724
C -0.5811 0.2505 2.1252
O -1.1870 -0.0282 -0.7430
H -2.2192 -0.3864 3.2936
C 1.0722 0.3113 -1.3761
H -1.5169 -1.6387 2.1292
H 0.7881 0.8738 -2.2689
N -0.0854 2.0165 -0.1443
H -0.3582 2.4253 -1.0286
H -0.8049 2.2515 0.5269
SMILES: C=CC[C@](N)(O)CCO